Heats of reaction, calculated (isolated molecules, 298.15 K, ±0.6 kcal/mol)

reaction	type	heat of reaction (kcal/mol)
NC1CCCC(S)C1 + ClCl -> NC1(Cl)CCCC(S)C1 + Cl	chlorination of a saturated carbon	-37.4
NC1CCCC(S)C1 + ClCl -> NC1CC(S)CCC1Cl + Cl	chlorination of a saturated carbon	-32.5